# Calculated electron affinities of radicals (isolated molecules, 298.15 K, ±0.5 kcal/mol)

radical: anion | electron affinity (kcal/mol)
- C=C[CH]C(=O)OCC(C)C: C=C[CH-]C(=O)OCC(C)C | 40.9
- Cc1cnc(N([O])C=NO)c2c1SCC2C(N)=O: Cc1cnc(N([O-])C=NO)c2c1SCC2C(N)=O | 56.8
- Cc1cnc(N(O)C=NO)c2c1SC[C]2C(N)=O: Cc1cnc(N(O)C=NO)c2c1SC[C-]2C(N)=O | 50.9
- Cc1cnc(N(O)C=NO)c2c1SCC2C([NH])=O: Cc1cnc(N(O)C=NO)c2c1SCC2C([NH-])=O | 88.9
- CN(C)c1ccc2cc(C([NH])=O)oc2c1: CN(C)c1ccc2cc(C([NH-])=O)oc2c1 | 70.5
- O=C[CH]C(=O)OO[N+](=O)[O-]: O=C[CH-]C(=O)OO[N+](=O)[O-] | 83.2
- [NH]C(=O)c1ccc(Br)o1: [NH-]C(=O)c1ccc(Br)o1 | 74.2
- CC(C)(C)C1C[CH]C(=O)C(N)C1: CC(C)(C)C1C[CH-]C(=O)C(N)C1 | 42.3
- CC(C)(C)C1CCC(=O)[C](N)C1: CC(C)(C)C1CCC(=O)[C-](N)C1 | 24.5
- CC(C)(C)C1CCC(=O)C([NH])C1: CC(C)(C)C1CCC(=O)C([NH-])C1 | 32.8